**Reaction energies, calculated (isolated molecules, 298.15 K, ±4 kJ/mol)**

reaction: reaction enthalpy (kJ/mol) | Gibbs energy of reaction (kJ/mol)
O=C(CCc1ccccc1)N1CCCSC1CCCc1cocn1 + chlorine, ClCl = O=C(CCc1cccc(Cl)c1)N1CCCSC1CCCc1cocn1 + hydrogen chloride, Cl: -115.9 | -113.7
O=C(CCc1ccccc1)N1CCCSC1CCCc1cocn1 + chlorine, ClCl = O=C(C(Cl)Cc1ccccc1)N1CCCSC1CCCc1cocn1 + hydrogen chloride, Cl: -118.9 | -113.9
O=C(CCc1ccccc1)N1CCCSC1CCCc1cocn1 + hydrogen peroxide, OO = O=C(CCc1ccccc1)N1CCCS(=O)C1CCCc1cocn1 + water, O: -216.9 | -211.2
O=C(CCc1ccccc1)N1CCCSC1CCCc1cocn1 + methane, C = CC(=O)N1CCCSC1CCCc1cocn1 + ethylbenzene, CCc1ccccc1: 18.7 | -1.0
O=C(CCl)Nc1cnoc1 + nitric acid, O[N+](=O)[O-] = O=C(CCl)Nc1conc1[N+](=O)[O-] + water, O: -99.2 | -91.6
O=C(CCl)Nc1cnoc1 + chlorine, ClCl = O=C(CCl)Nc1conc1Cl + hydrogen chloride, Cl: -114.1 | -111.3
O=C(CCl)Nc1cnoc1 + methane, C = chloroethane, CCCl + O=CNc1cnoc1: 29.0 | 20.7
O=C(CCl)Nc1cnoc1 + chlorine, ClCl = O=C(Nc1cnoc1)C(Cl)Cl + hydrogen chloride, Cl: -94.7 | -92.3